## Bond dissociation enthalpies, computed (gas phase, 298.15 K, ±0.02 eV)

### FC(F)(F)c1ncon1

| bond | radicals formed | bond dissociation enthalpy (eV) |
| --- | --- | --- |
| C-H | FC(F)(F)c1n[c]on1 + hydrogen atom ([H]) | 5.229 |
| C-F | fluorine atom ([F]) + F[C](F)c1ncon1 | 5.152 |
| C-C | F[C](F)F + [c]1ncon1 | 4.750 |

### FC(F)(F)c1ncsn1

| bond | radicals formed | bond dissociation enthalpy (eV) |
| --- | --- | --- |
| C-F | fluorine atom ([F]) + F[C](F)c1ncsn1 | 5.158 |
| C-H | FC(F)(F)c1n[c]sn1 + hydrogen atom ([H]) | 4.930 |
| C-C | F[C](F)F + [c]1ncsn1 | 4.636 |